Conformers (calculated, isolated molecules, atoms numbered as in the SMILES, hydrogens last, from a machine-learned potential, ±0.1 kcal/mol):

**OCC[C@H]1C[C@@H](/N=C/c2cnccn2)Cc2cccnc21**

conformer: shape | relative energy (kcal/mol)
1: H22-O1-C2-C3 -19°; O1-C2-C3-C4 71°; C2-C3-C4-C5 140°; C5-C6-N7-C8 -119°; N7-C8-C9-C10 0°; hydrogen bond O1-H···N20 1.84 Å | 0.00
2: H22-O1-C2-C3 177°; O1-C2-C3-C4 56°; C2-C3-C4-C5 55°; C5-C6-N7-C8 -120°; N7-C8-C9-C10 -1° | 2.40
3: H22-O1-C2-C3 -39°; O1-C2-C3-C4 90°; C2-C3-C4-C5 168°; C5-C6-N7-C8 -114°; N7-C8-C9-C10 -2°; hydrogen bond O1-H···N20 1.86 Å | 2.74
4: H22-O1-C2-C3 61°; O1-C2-C3-C4 -174°; C2-C3-C4-C5 -65°; C5-C6-N7-C8 -122°; N7-C8-C9-C10 -1° | 2.79
5: H22-O1-C2-C3 179°; O1-C2-C3-C4 68°; C2-C3-C4-C5 -75°; C5-C6-N7-C8 -119°; N7-C8-C9-C10 -1° | 3.03

**OCC[C@H]1C[C@@H](O)CCS1**

1: H11-O1-C2-C3 172°; O1-C2-C3-C4 -63°; C2-C3-C4-C5 171°; C5-C6-O7-H20 -54°; C3 on C4 equatorial; O7 on C6 equatorial | 0.00
2: H11-O1-C2-C3 -62°; O1-C2-C3-C4 76°; C2-C3-C4-C5 169°; C5-C6-O7-H20 -54°; C3 on C4 equatorial; O7 on C6 equatorial | 0.10
3: H11-O1-C2-C3 -70°; O1-C2-C3-C4 -63°; C2-C3-C4-C5 166°; C5-C6-O7-H20 -57°; C3 on C4 equatorial; O7 on C6 equatorial | 0.77
4: H11-O1-C2-C3 -174°; O1-C2-C3-C4 -172°; C2-C3-C4-C5 176°; C5-C6-O7-H20 178°; C3 on C4 equatorial; O7 on C6 equatorial | 0.96
5: H11-O1-C2-C3 -68°; O1-C2-C3-C4 -172°; C2-C3-C4-C5 173°; C5-C6-O7-H20 179°; C3 on C4 equatorial; O7 on C6 equatorial | 1.09

**OCC[C@H]1C[C@H](OC(F)(F)F)C[C@H](NO/C=N\O)CCO1**

1: H22-O1-C2-C3 -172°; O1-C2-C3-C4 88°; C2-C3-C4-C5 -174°; C5-C6-O7-C8 107°; C6-O7-C8-F9 -179° | 0.00
2: H22-O1-C2-C3 177°; O1-C2-C3-C4 64°; C2-C3-C4-C5 154°; C5-C6-O7-C8 135°; C6-O7-C8-F9 176° | 0.05
3: H22-O1-C2-C3 63°; O1-C2-C3-C4 63°; C2-C3-C4-C5 -86°; C5-C6-O7-C8 100°; C6-O7-C8-F9 176° | 0.95
4: H22-O1-C2-C3 -56°; O1-C2-C3-C4 -66°; C2-C3-C4-C5 -48°; C5-C6-O7-C8 167°; C6-O7-C8-F9 -162° | 2.21
5: H22-O1-C2-C3 67°; O1-C2-C3-C4 60°; C2-C3-C4-C5 72°; C5-C6-O7-C8 105°; C6-O7-C8-F9 62° | 2.39